# Calculated electron affinities of radicals (isolated molecules, 298.15 K, ±2 kJ/mol)

radical,anion,electron affinity (kJ/mol)
NC(=O)c1cscc1[S],NC(=O)c1cscc1[S-],275
[O]C(=O)C1=CC(CO)C1,O=C([O-])C1=CC(CO)C1,355
[O]CC1C=C(C(=O)O)C1,O=C(O)C1=CC(C[O-])C1,215
[CH2]C(=O)Oc1cc(C#N)on1,[CH2-]C(=O)Oc1cc(C#N)on1,277
[CH2]C(=O)NC(N)C(=O)OCC(=O)O,[CH2-]C(=O)NC(N)C(=O)OCC(=O)O,259
CC(=O)[N]C(N)C(=O)OCC(=O)O,CC(=O)[N-]C(N)C(=O)OCC(=O)O,371
CC(=O)N[C](N)C(=O)OCC(=O)O,CC(=O)N[C-](N)C(=O)OCC(=O)O,224
CC(=O)NC([NH])C(=O)OCC(=O)O,CC(=O)NC([NH-])C(=O)OCC(=O)O,227
CC(=O)NC(N)C(=O)O[CH]C(=O)O,CC(=O)NC(N)C(=O)O[CH-]C(=O)O,225
CC(=O)NC(N)C(=O)OCC([O])=O,CC(=O)NC(N)C(=O)OCC(=O)[O-],408
Cc1cccc(C=C[CH]S(C)(=O)=O)c1,Cc1cccc(C=C[CH-]S(C)(=O)=O)c1,212
[CH2]S(=O)(=O)CC=Cc1cccc(C)c1,[CH2-]S(=O)(=O)CC=Cc1cccc(C)c1,229